# Bond lengths and angles, computed (isolated molecules, atoms numbered as in the SMILES, hydrogens last)

## C[C@H]1CCCC[C@H]2[C@@H](B(O)O)[C@H](C)[C@]2(C(C)(C)C)C1

| bond | length (Å) |
| --- | --- |
| C1-C2 | 1.530 |
| C2-C3 | 1.540 |
| C3-C4 | 1.536 |
| C4-C5 | 1.535 |
| C5-C6 | 1.532 |
| C6-C7 | 1.514 |
| C7-C8 | 1.552 |
| C8-B9 | 1.570 |
| B9-O10 | 1.371 |
| B9-O11 | 1.365 |
| C8-C12 | 1.553 |
| C12-C13 | 1.518 |
| C12-C14 | 1.580 |
| C14-C15 | 1.569 |
| C15-C16 | 1.533 |
| C15-C17 | 1.535 |
| C15-C18 | 1.536 |
| C14-C19 | 1.545 |
| C19-C2 | 1.540 |
| C14-C7 | 1.561 |

| angle | value (degrees) |
| --- | --- |
| C1-C2-C3 | 107.8 |
| C1-C2-C19 | 107.4 |
| C3-C2-C19 | 115.1 |
| C2-C3-C4 | 121.5 |
| C3-C4-C5 | 117.0 |
| C4-C5-C6 | 115.1 |
| C5-C6-C7 | 112.3 |
| C6-C7-C8 | 124.6 |
| C6-C7-C14 | 124.8 |
| C8-C7-C14 | 90.9 |
| C7-C8-B9 | 123.2 |
| C7-C8-C12 | 87.9 |
| B9-C8-C12 | 119.3 |
| C8-B9-O10 | 124.0 |

## C[C@H]1CCCC[C@H]2[C@H]1CCS[C@@]1(O[C@H]3CCCNCC3)N[C@@]21O

| bond | length (Å) |
| --- | --- |
| C1-C2 | 1.526 |
| C2-C3 | 1.531 |
| C3-C4 | 1.524 |
| C4-C5 | 1.527 |
| C5-C6 | 1.527 |
| C6-C7 | 1.543 |
| C7-C8 | 1.535 |
| C8-C9 | 1.542 |
| C9-C10 | 1.528 |
| C10-S11 | 1.813 |
| S11-C12 | 1.791 |
| C12-O13 | 1.398 |
| O13-C14 | 1.432 |
| C14-C15 | 1.527 |
| C15-C16 | 1.528 |
| C16-C17 | 1.520 |
| C17-N18 | 1.464 |
| N18-C19 | 1.466 |
| C19-C20 | 1.528 |
| C12-N21 | 1.457 |
| N21-C22 | 1.465 |
| C22-O23 | 1.384 |
| C8-C2 | 1.541 |
| C22-C12 | 1.513 |
| C22-C7 | 1.523 |
| C20-C14 | 1.527 |

| angle | value (degrees) |
| --- | --- |
| C1-C2-C3 | 113.1 |
| C1-C2-C8 | 113.5 |
| C3-C2-C8 | 113.0 |
| C2-C3-C4 | 117.5 |
| C3-C4-C5 | 114.9 |
| C4-C5-C6 | 113.2 |
| C5-C6-C7 | 117.0 |
| C6-C7-C8 | 117.6 |
| C6-C7-C22 | 108.0 |
| C8-C7-C22 | 112.5 |
| C7-C8-C9 | 107.6 |
| C7-C8-C2 | 115.5 |
| C9-C8-C2 | 111.0 |
| C8-C9-C10 | 114.8 |

## C[C@H]1CCCC[C@H]2[C@@H]1CCS[C@@]1(O[C@H]3CCCNCC3)N[C@@]21O

| bond | length (Å) |
| --- | --- |
| C1-C2 | 1.528 |
| C2-C3 | 1.531 |
| C3-C4 | 1.530 |
| C4-C5 | 1.527 |
| C5-C6 | 1.536 |
| C6-C7 | 1.532 |
| C7-C8 | 1.544 |
| C8-C9 | 1.533 |
| C9-C10 | 1.525 |
| C10-S11 | 1.812 |
| S11-C12 | 1.784 |
| C12-O13 | 1.387 |
| O13-C14 | 1.442 |
| C14-C15 | 1.527 |
| C15-C16 | 1.526 |
| C16-C17 | 1.531 |
| C17-N18 | 1.460 |
| N18-C19 | 1.456 |
| C19-C20 | 1.528 |
| C12-N21 | 1.476 |
| N21-C22 | 1.467 |
| C22-O23 | 1.387 |
| C8-C2 | 1.541 |
| C22-C12 | 1.481 |
| C22-C7 | 1.519 |
| C20-C14 | 1.518 |

| angle | value (degrees) |
| --- | --- |
| C1-C2-C3 | 111.0 |
| C1-C2-C8 | 111.9 |
| C3-C2-C8 | 115.4 |
| C2-C3-C4 | 116.7 |
| C3-C4-C5 | 113.2 |
| C4-C5-C6 | 116.6 |
| C5-C6-C7 | 116.8 |
| C6-C7-C8 | 117.6 |
| C6-C7-C22 | 113.3 |
| C8-C7-C22 | 108.9 |
| C7-C8-C9 | 114.8 |
| C7-C8-C2 | 113.0 |
| C9-C8-C2 | 111.6 |
| C8-C9-C10 | 115.2 |

## C[C@H]1CCCC[C@H]2C[C@@H](N)CC[C@](O)(Sc3ccccc3)C[C@H]2C1

| bond | length (Å) |
| --- | --- |
| C1-C2 | 1.525 |
| C2-C3 | 1.529 |
| C3-C4 | 1.530 |
| C4-C5 | 1.533 |
| C5-C6 | 1.541 |
| C6-C7 | 1.541 |
| C7-C8 | 1.535 |
| C8-C9 | 1.533 |
| C9-N10 | 1.468 |
| C9-C11 | 1.537 |
| C11-C12 | 1.529 |
| C12-C13 | 1.534 |
| C13-O14 | 1.418 |
| C13-S15 | 1.846 |
| S15-C16 | 1.768 |
| C16:C17 | 1.397 |
| C17:C18 | 1.390 |
| C18:C19 | 1.391 |
| C19:C20 | 1.390 |
| C20:C21 | 1.390 |
| C13-C22 | 1.520 |
| C22-C23 | 1.536 |
| C23-C24 | 1.530 |
| C24-C2 | 1.535 |
| C23-C7 | 1.542 |
| C21:C16 | 1.397 |

| angle | value (degrees) |
| --- | --- |
| C1-C2-C3 | 110.3 |
| C1-C2-C24 | 111.3 |
| C3-C2-C24 | 112.5 |
| C2-C3-C4 | 116.2 |
| C3-C4-C5 | 117.0 |
| C4-C5-C6 | 117.8 |
| C5-C6-C7 | 117.7 |
| C6-C7-C8 | 108.6 |
| C6-C7-C23 | 114.4 |
| C8-C7-C23 | 113.5 |
| C7-C8-C9 | 117.8 |
| C8-C9-N10 | 106.6 |
| C8-C9-C11 | 115.8 |
| N10-C9-C11 | 106.1 |

## C[C@H]1CCCC[C@H]2C[C@@H](N)CC[C@@](O)(Sc3ccccc3)C[C@@H]2C1

| bond | length (Å) |
| --- | --- |
| C1-C2 | 1.526 |
| C2-C3 | 1.533 |
| C3-C4 | 1.531 |
| C4-C5 | 1.533 |
| C5-C6 | 1.540 |
| C6-C7 | 1.541 |
| C7-C8 | 1.538 |
| C8-C9 | 1.529 |
| C9-N10 | 1.465 |
| C9-C11 | 1.539 |
| C11-C12 | 1.533 |
| C12-C13 | 1.538 |
| C13-O14 | 1.421 |
| C13-S15 | 1.847 |
| S15-C16 | 1.768 |
| C16:C17 | 1.396 |
| C17:C18 | 1.390 |
| C18:C19 | 1.390 |
| C19:C20 | 1.391 |
| C20:C21 | 1.390 |
| C13-C22 | 1.526 |
| C22-C23 | 1.540 |
| C23-C24 | 1.537 |
| C24-C2 | 1.538 |
| C23-C7 | 1.538 |
| C21:C16 | 1.397 |

| angle | value (degrees) |
| --- | --- |
| C1-C2-C3 | 109.5 |
| C1-C2-C24 | 111.6 |
| C3-C2-C24 | 112.5 |
| C2-C3-C4 | 117.5 |
| C3-C4-C5 | 117.6 |
| C4-C5-C6 | 117.6 |
| C5-C6-C7 | 116.5 |
| C6-C7-C8 | 112.5 |
| C6-C7-C23 | 114.0 |
| C8-C7-C23 | 113.1 |
| C7-C8-C9 | 120.9 |
| C8-C9-N10 | 110.9 |
| C8-C9-C11 | 116.4 |
| N10-C9-C11 | 112.4 |

## C[C@H]1CCCC[C@@H]2C[C@@H](N)CC[C@](O)(Sc3ccccc3)C[C@H]2C1

| bond | length (Å) |
| --- | --- |
| C1-C2 | 1.525 |
| C2-C3 | 1.528 |
| C3-C4 | 1.525 |
| C4-C5 | 1.531 |
| C5-C6 | 1.535 |
| C6-C7 | 1.542 |
| C7-C8 | 1.546 |
| C8-C9 | 1.530 |
| C9-N10 | 1.466 |
| C9-C11 | 1.527 |
| C11-C12 | 1.529 |
| C12-C13 | 1.526 |
| C13-O14 | 1.406 |
| C13-S15 | 1.876 |
| S15-C16 | 1.767 |
| C16:C17 | 1.398 |
| C17:C18 | 1.392 |
| C18:C19 | 1.391 |
| C19:C20 | 1.392 |
| C20:C21 | 1.390 |
| C13-C22 | 1.528 |
| C22-C23 | 1.542 |
| C23-C24 | 1.543 |
| C24-C2 | 1.534 |
| C23-C7 | 1.544 |
| C21:C16 | 1.398 |

| angle | value (degrees) |
| --- | --- |
| C1-C2-C3 | 111.5 |
| C1-C2-C24 | 109.4 |
| C3-C2-C24 | 115.9 |
| C2-C3-C4 | 117.2 |
| C3-C4-C5 | 116.2 |
| C4-C5-C6 | 114.9 |
| C5-C6-C7 | 118.6 |
| C6-C7-C8 | 107.1 |
| C6-C7-C23 | 115.2 |
| C8-C7-C23 | 111.8 |
| C7-C8-C9 | 117.1 |
| C8-C9-N10 | 108.7 |
| C8-C9-C11 | 116.4 |
| N10-C9-C11 | 108.8 |